**Computed reaction thermochemistry (gas phase, 298.15 K, ±0.8 kcal/mol)**

| reaction | ΔH (kcal/mol) |
| --- | --- |
| O=C(CCc1ccccc1)OCBr + water, O = O=C(O)CCc1ccccc1 + OCBr | 1.1 |
| C=C(C)CC(C)OC(=O)CC1CCC1 + hydrogen bromide, Br = CC(CBr)CC(C)OC(=O)CC1CCC1 | -15.1 |
| C=CCOC(C=C)C(=O)O + bromine, BrBr = C=CC(OCC(Br)CBr)C(=O)O | -30.3 |
| COC(=O)C(CBr)C(=O)NCCO + methane, C = ethanol, CCO + CNC(=O)C(CBr)C(=O)OC | 6.3 |